## Computed enthalpies of homolysis of CC(=O)c1ccc2cccc(C(C)=O)c2c1 (isolated molecules, 298.15 K, ±3 kJ/mol)

bond	radicals formed	enthalpy of homolysis (kJ/mol)
C-C	CC(=O)c1ccc2cccc([C]=O)c2c1 + [CH3]	346.2
C-C	[CH3] + CC(=O)c1cccc2ccc([C]=O)cc12	359.3
C-C	CC(=O)c1ccc2ccc[c]c2c1 + C[C]=O	400.4
C-H	[CH2]C(=O)c1cccc2ccc(C(C)=O)cc12 + [H]	400.9
C-H	[CH2]C(=O)c1ccc2cccc(C(C)=O)c2c1 + [H]	403.6
C-C	C[C]=O + CC(=O)c1cccc2cc[c]cc12	413.0
C-H	CC(=O)c1[c]c2c(C(C)=O)cccc2cc1 + [H]	461.1
C-H	CC(=O)c1ccc2cc[c]c(C(C)=O)c2c1 + [H]	464.1
C-H	CC(=O)c1c[c]c2cccc(C(C)=O)c2c1 + [H]	472.4
C-H	CC(=O)c1ccc2c[c]cc(C(C)=O)c2c1 + [H]	473.4
C-H	CC(=O)c1ccc2[c]ccc(C(C)=O)c2c1 + [H]	473.8
C-H	CC(=O)c1[c]cc2cccc(C(C)=O)c2c1 + [H]	477.2